**Deprotonation enthalpy by substituent (computed, isolated molecules, 298.15 K, machine-learned potential, ±2 kJ/mol)**

substituent: molecule; product; deprotonation enthalpy (kJ/mol)
hydroxy: OCCC(O)O; [O-]C(O)CCO; 1471
2-oxopropyl: CC(=O)CC(O)CCO; CC(=O)CC([O-])CCO; 1472
4-methoxyphenyl: COc1ccc(C(O)CCO)cc1; COc1ccc(C([O-])CCO)cc1; 1481
trimethylsilyl: C[Si](C)(C)C(O)CCO; C[Si](C)(C)C([O-])CCO; 1490
tert-butyl: CC(C)(C)C(O)CCO; CC(C)(C)C([O-])CCO; 1491
amino: NC(O)CCO; NC([O-])CCO; 1491
fluoromethyl: OCCC(O)CF; [O-]C(CF)CCO; 1492
H: OCCCO; [O-]CCCO; 1512